Isomers (computed, isolated molecules, 298.15 K)

C6H10N2O4 (±0.5 kcal/mol)

| isomer | enthalpy above the lowest of these (kcal/mol) |
| --- | --- |
| CC(=O)OCC(=O)NCC(N)=O | 0.0 |
| CC(=O)COC(=O)[C@@H](N)C(N)=O | 12.6 |
| C=CCNC(=O)[C@@H](O)C[N+](=O)[O-] | 95.8 |
| CO/C(C[N+](=O)[O-])=N/CC(C)=O | 108.5 |

C10H16O4 (±0.2 kcal/mol)

| isomer | enthalpy above the lowest of these (kcal/mol) |
| --- | --- |
| CC(C)(C)/C=C/C(=O)OCCC(=O)O | 0.0 |
| CC(C)(C)/C=C\C(=O)OCCC(=O)O | 5.4 |

C15H28N2O3Si (±0.3 kcal/mol)

| isomer | enthalpy above the lowest of these (kcal/mol) |
| --- | --- |
| CC(=O)N(C)[C@@]1([Si](C)(C)C)CO[C@@H]2CCC[C@]2(C(N)=O)C1 | 0.0 |
| CC(=O)N(C)[C@@]1([Si](C)(C)C)CO[C@H]2CCC[C@]2(C(N)=O)C1 | 1.1 |
| CC(=O)N(C)[C@@]1([Si](C)(C)C)CO[C@H]2CCC[C@@]2(C(N)=O)C1 | 1.3 |
| CC(=O)N(C)[C@@]1([Si](C)(C)C)CO[C@@H]2CCC[C@@]2(C(N)=O)C1 | 9.0 |

C7H8O4 (±0.2 kcal/mol)

| isomer | enthalpy above the lowest of these (kcal/mol) |
| --- | --- |
| COC(=O)[C@@H](C=O)/C=C/C=O | 0.0 |
| COC(=O)[C@@H](C=O)/C=C\C=O | 1.0 |

C12H15N3O (±0.7 kcal/mol)

| isomer | enthalpy above the lowest of these (kcal/mol) |
| --- | --- |
| CCNc1cc2ccc(NC)cc2nc1O | 0.0 |
| N#CCCNC(=O)[C@@H](N)Cc1ccccc1 | 1.2 |
| CC(=O)Nc1c[nH]c2cc(N(C)C)ccc12 | 7.1 |
| CC(C)c1ccc2cncc(N)c2c1NO | 38.6 |

C8H11NO2 (±0.5 kcal/mol)

| isomer | enthalpy above the lowest of these (kcal/mol) |
| --- | --- |
| C=C(C)C[C@@H](CC#N)C(=O)O | 0.0 |
| N#CC[C@@H](CC1CC1)C(=O)O | 8.7 |
| NC/C=C\[C@@H](O)c1ccco1 | 34.8 |
| C#C[C@@H](N)C(=O)OCC1CC1 | 59.7 |